Isomers, computed (gas phase, 298.15 K)

C8H17BN2O2S (±0.6 kcal/mol):

isomer: relative enthalpy (kcal/mol)
CN[C@@H]1C[C@H]2CNCCS[C@]21B(O)O: 11.4
C=CN1[C@@H](CC)S[C@@](N)(B(O)O)[C@H]1C: 0.0

C14H14O2S (±0.3 kcal/mol):

COc1ccc(/C=C/[C@@H](O)c2cccs2)cc1: 0.0
COc1ccc(/C=C\[C@@H](O)c2cccs2)cc1: 2.0

C16H13N3O2S2 (±1 kcal/mol):

C#Cc1ccc(C(=O)O[C@@]2(C#CSC)CCCS2)c2[nH]nnc12: 66.0
O=S(=O)(Nc1ccnnc1)c1cc2c(c3ccccc13)CCS2: 0.0

C8H13F3O (±0.5 kcal/mol):

CO[C@H]1CC[C@@H](C(F)(F)F)CC1: 6.7
OC[C@@H]1CCCC[C@H]1C(F)(F)F: 0.0
CC(C)[C@@H]1COC[C@H]1C(F)(F)F: 10.3

C11H10O (±0.2 kcal/mol):

O=C/C=C\C=C/c1ccccc1: 5.5
O=C/C=C\C=C\c1ccccc1: 2.7
O=C/C=C/C=C\c1ccccc1: 4.2
O=C/C=C/C=C/c1ccccc1: 0.0

C5H9NO4 (±0.5 kcal/mol):

COC(=O)[C@@H](O)NC(C)=O: 0.0
CCN(OC(C)=O)C(=O)O: 25.2
CC(=O)N[C@@H](O)C(=O)CO: 7.1
NCCOC(=O)[C@@H](O)C=O: 23.4

C11H12BrNO (±0.2 kcal/mol):

Brc1cccc(/N=C/[C@@H]2CCCO2)c1: 0.0
Brc1cccc(/N=C\[C@@H]2CCCO2)c1: 1.9

C13H20N4O3S (±0.3 kcal/mol):

NN[C@@H]1CCC[C@H](CC(=O)c2cnccc2S(N)(=O)=O)C1: 0.0
NN[C@@H]1CCC[C@@H](CC(=O)c2cnccc2S(N)(=O)=O)C1: 4.6